## Electron affinities of radicals (computed, isolated molecules, 298.15 K, ±0.02 eV)

radical: anion | electron affinity (eV)
- N#Cc1ccc(CC(=N[O])c2ccncc2)cc1: N#Cc1ccc(CC(=N[O-])c2ccncc2)cc1 | 2.765
- COC(=O)[C]1CCCC(C(=O)O)O1: COC(=O)[C-]1CCCC(C(=O)O)O1 | 1.791
- COC(=O)C1CCCC(C([O])=O)O1: COC(=O)C1CCCC(C(=O)[O-])O1 | 3.775
- [NH]C1CSC(C(=O)O)C1: [NH-]C1CSC(C(=O)O)C1 | 1.607
- NC1CS[C](C(=O)O)C1: NC1CS[C-](C(=O)O)C1 | 1.495
- NC1CSC(C([O])=O)C1: NC1CSC(C(=O)[O-])C1 | 3.485
- [C]#CCC=C([SiH3])C1CC1: [C-]#CCC=C([SiH3])C1CC1 | 3.109
- [NH]Cc1cccc(N)n1: [NH-]Cc1cccc(N)n1 | 0.918
- [NH]c1cccc(CN)n1: [NH-]c1cccc(CN)n1 | 2.142
- C=CC([O])NC(C)=O: C=CC([O-])NC(C)=O | 2.791
- C=CC(O)[N]C(C)=O: C=CC(O)[N-]C(C)=O | 3.138
- [CH2]C(=O)NC(O)C=C: C=CC(O)NC([CH2-])=O | 2.087
- [NH]C(=O)C=CCC1CC1: [NH-]C(=O)C=CCC1CC1 | 2.900
- [O]C(=O)N1CCOC(CO)C1: O=C([O-])N1CCOC(CO)C1 | 3.637
- [O]CC1CN(C(=O)O)CCO1: O=C(O)N1CCOC(C[O-])C1 | 2.281
- COC(=O)c1cc([NH])oc1SC: COC(=O)c1cc([NH-])oc1SC | 1.679
- CC(C)([O])C#N: CC(C)([O-])C#N | 2.827